**Calculated enthalpies of isomers of C9H16O3 (isolated molecules, 298.15 K, from a machine-learned potential, ±0.01 eV)**

{"isomer": "CC(C)[C@H]1COC(=O)[C@H]1CCO", "relative_enthalpy_ev": 0.036}
{"isomer": "CC(C)[C@H]1COC(=O)[C@@H]1CCO", "relative_enthalpy_ev": 0.000}